Conformers (computed, isolated molecules, atoms numbered as in the SMILES, hydrogens last, from a machine-learned potential, ±0.1 kcal/mol)

**CC(=O)/C=C/OCN**

conformer: shape | ΔE (kcal/mol)
1: C1-C2-C4-C5 0°; C4-C5-O6-C7 0°; C5-O6-C7-N8 180°; O6-C7-N8-H16 61° | 0.00
2: C1-C2-C4-C5 -179°; C4-C5-O6-C7 0°; C5-O6-C7-N8 -179°; O6-C7-N8-H16 61° | 0.00
3: C1-C2-C4-C5 1°; C4-C5-O6-C7 2°; C5-O6-C7-N8 75°; O6-C7-N8-H16 -64° | 0.24
4: C1-C2-C4-C5 -178°; C4-C5-O6-C7 2°; C5-O6-C7-N8 75°; O6-C7-N8-H16 61° | 0.42
5: C1-C2-C4-C5 179°; C4-C5-O6-C7 -172°; C5-O6-C7-N8 77°; O6-C7-N8-H16 57° | 0.93

**CC(=O)/C=C/OCNC(C)=O**

1: C1-C2-C4-C5 -179°; C4-C5-O6-C7 2°; C5-O6-C7-N8 76°; O6-C7-N8-C9 -118°; C7-N8-C9-C10 179° | 0.00
2: C1-C2-C4-C5 0°; C4-C5-O6-C7 172°; C5-O6-C7-N8 -73°; O6-C7-N8-C9 95°; C7-N8-C9-C10 180° | 0.35
3: C1-C2-C4-C5 0°; C4-C5-O6-C7 1°; C5-O6-C7-N8 178°; O6-C7-N8-C9 76°; C7-N8-C9-C10 15° | 2.73
4: C1-C2-C4-C5 178°; C4-C5-O6-C7 -1°; C5-O6-C7-N8 -180°; O6-C7-N8-C9 -75°; C7-N8-C9-C10 -15° | 2.84
5: C1-C2-C4-C5 2°; C4-C5-O6-C7 3°; C5-O6-C7-N8 74°; O6-C7-N8-C9 72°; C7-N8-C9-C10 14° | 2.97

**CC(=O)/C=C/OCOc1ccccc1**

1: C1-C2-C4-C5 180°; C4-C5-O6-C7 -5°; C5-O6-C7-O8 68°; O6-C7-O8-C9 73°; C7-O8-C9-C10 169° | 0.00
2: C1-C2-C4-C5 1°; C4-C5-O6-C7 -5°; C5-O6-C7-O8 69°; O6-C7-O8-C9 73°; C7-O8-C9-C10 -9° | 0.18
3: C1-C2-C4-C5 -177°; C4-C5-O6-C7 -172°; C5-O6-C7-O8 68°; O6-C7-O8-C9 74°; C7-O8-C9-C10 -10° | 0.48
4: C1-C2-C4-C5 -1°; C4-C5-O6-C7 -178°; C5-O6-C7-O8 64°; O6-C7-O8-C9 75°; C7-O8-C9-C10 166° | 0.64

**CC(=O)C/C=C/OCC(=O)O**

1: C1-C2-C4-C5 73°; C2-C4-C5-C6 -114°; C5-C6-O7-C8 -4°; C6-O7-C8-C9 -71°; O7-C8-C9-O10 -10° | 0.00
2: C1-C2-C4-C5 82°; C2-C4-C5-C6 -113°; C5-C6-O7-C8 0°; C6-O7-C8-C9 -71°; O7-C8-C9-O10 160° | 0.82
3: C1-C2-C4-C5 -174°; C2-C4-C5-C6 125°; C5-C6-O7-C8 1°; C6-O7-C8-C9 178°; O7-C8-C9-O10 -2° | 0.99
4: C1-C2-C4-C5 -91°; C2-C4-C5-C6 116°; C5-C6-O7-C8 0°; C6-O7-C8-C9 -179°; O7-C8-C9-O10 -180° | 1.16
5: C1-C2-C4-C5 88°; C2-C4-C5-C6 -115°; C5-C6-O7-C8 -1°; C6-O7-C8-C9 -179°; O7-C8-C9-O10 0° | 1.21

**CC(=O)C/C=C\OCC(=O)O**

1: C1-C2-C4-C5 162°; C2-C4-C5-C6 70°; C5-C6-O7-C8 -166°; C6-O7-C8-C9 76°; O7-C8-C9-O10 -171°; hydrogen bond O11-H···O3 1.85 Å | 0.00
2: C1-C2-C4-C5 89°; C2-C4-C5-C6 77°; C5-C6-O7-C8 -167°; C6-O7-C8-C9 150°; O7-C8-C9-O10 166°; hydrogen bond O11-H···O3 1.94 Å | 1.82
3: C1-C2-C4-C5 82°; C2-C4-C5-C6 -105°; C5-C6-O7-C8 168°; C6-O7-C8-C9 -76°; O7-C8-C9-O10 3° | 2.27
4: C1-C2-C4-C5 -76°; C2-C4-C5-C6 101°; C5-C6-O7-C8 -171°; C6-O7-C8-C9 74°; O7-C8-C9-O10 -3° | 2.27

**CC(=O)C/C=C/OCCC#N**

1: C1-C2-C4-C5 171°; C2-C4-C5-C6 -124°; C5-C6-O7-C8 -1°; C6-O7-C8-C9 -178°; O7-C8-C9-C10 -179° | 0.00
2: C1-C2-C4-C5 170°; C2-C4-C5-C6 -127°; C5-C6-O7-C8 0°; C6-O7-C8-C9 -179°; O7-C8-C9-C10 -65° | 0.20
3: C1-C2-C4-C5 -177°; C2-C4-C5-C6 118°; C5-C6-O7-C8 5°; C6-O7-C8-C9 75°; O7-C8-C9-C10 178° | 0.28
4: C1-C2-C4-C5 87°; C2-C4-C5-C6 -116°; C5-C6-O7-C8 1°; C6-O7-C8-C9 178°; O7-C8-C9-C10 -179° | 0.37
5: C1-C2-C4-C5 -167°; C2-C4-C5-C6 129°; C5-C6-O7-C8 3°; C6-O7-C8-C9 177°; O7-C8-C9-C10 -65° | 0.41